Fish cut from calcium oxide, Ca17O17, heated, 1.5 ps at each temperature, computed

temperature (K)  bonds left from before heating  pieces  outcome
300              100%                            1       bends but holds
700              97%                             1       bends but holds
1100             95%                             1       bends but holds
1600             86%                             1       bends but holds
2200             81%                             1       rearranges